## Geometry (computed, gas phase, Å, at the energy minimum)

### CCOc1ccc(C=O)c(/N=N/[C@H]2C[C@@H]3CCC[C@H]3CN2)c1, C17H23N3O2

Rotational constants (GHz): 0.703, 0.116, 0.107

45
C17H23N3O2
C 5.605 3.647 -3.587
C 5.154 2.376 -2.914
O 3.750 2.488 -2.701
C 3.121 1.450 -2.104
C 3.755 0.283 -1.673
C 3.001 -0.720 -1.078
C 1.629 -0.590 -0.882
C 0.888 -1.753 -0.343
O 1.413 -2.622 0.320
C 1.016 0.602 -1.303
N -0.371 0.883 -1.122
N -0.837 0.421 -0.064
C -2.284 0.705 0.084
C -3.033 -0.625 -0.014
C -2.772 -1.469 1.218
C -3.573 -2.751 1.405
C -3.458 -3.043 2.922
C -2.934 -1.735 3.571
C -3.106 -0.685 2.481
C -2.269 0.571 2.550
N -2.542 1.362 1.343
C 1.746 1.598 -1.929
H 6.676 3.604 -3.779
H 5.398 4.507 -2.955
H 5.087 3.779 -4.534
H 5.358 1.505 -3.540
H 5.658 2.237 -1.954
H 4.815 0.140 -1.811
H 3.472 -1.642 -0.765
H -0.172 -1.831 -0.623
H -2.579 1.373 -0.727
H -4.100 -0.399 -0.086
H -2.738 -1.133 -0.935
H -1.705 -1.714 1.266
H -3.212 -3.574 0.790
H -4.615 -2.568 1.131
H -2.775 -3.869 3.111
H -4.424 -3.327 3.336
H -3.458 -1.486 4.493
H -1.873 -1.834 3.813
H -4.160 -0.389 2.422
H -2.538 1.185 3.410
H -1.212 0.294 2.645
H -2.054 2.246 1.373
H 1.255 2.501 -2.259

### CCOc1ccc(C=O)nc1, C8H9NO2

Rotational constants (GHz): 4.257, 0.498, 0.448

20
C8H9NO2
C 1.857 2.374 -2.147
C 1.214 1.771 -0.925
O 0.626 0.534 -1.321
C -0.010 -0.182 -0.371
C -0.152 0.193 0.962
C -0.840 -0.668 1.808
C -1.351 -1.852 1.299
C -2.090 -2.804 2.160
O -2.304 -2.622 3.337
N -1.216 -2.219 0.014
C -0.563 -1.400 -0.793
H 2.322 3.324 -1.889
H 1.113 2.548 -2.921
H 2.621 1.708 -2.542
H 0.440 2.428 -0.522
H 1.952 1.585 -0.141
H 0.255 1.119 1.336
H -0.986 -0.438 2.853
H -2.436 -3.707 1.633
H -0.452 -1.692 -1.830

### CCOc1ccc(CC)cc1C(=O)Nc1ccnnc1B(O)O, C15H18BN3O4

Rotational constants (GHz): 0.403, 0.153, 0.126

41
C15H18BN3O4
C 0.483 3.730 1.080
C 0.066 2.498 1.843
O -0.195 1.476 0.886
C -0.666 0.282 1.340
C -0.879 0.009 2.689
C -1.395 -1.223 3.078
C -1.724 -2.202 2.146
C -2.241 -3.548 2.574
C -1.117 -4.574 2.709
C -1.511 -1.910 0.803
C -0.974 -0.696 0.380
C -0.803 -0.544 -1.100
O -1.509 -1.162 -1.877
N 0.227 0.269 -1.505
C 0.595 0.541 -2.813
C -0.144 0.184 -3.933
C 0.358 0.567 -5.170
N 1.491 1.242 -5.361
N 2.198 1.565 -4.288
C 1.799 1.243 -3.049
B 2.862 1.714 -1.987
O 3.969 2.356 -2.414
O 2.673 1.471 -0.655
H -0.316 4.054 0.416
H 0.705 4.537 1.776
H 1.369 3.527 0.483
H 0.855 2.166 2.523
H -0.837 2.687 2.427
H -0.654 0.748 3.441
H -1.553 -1.414 4.132
H -2.974 -3.902 1.847
H -2.762 -3.447 3.527
H -0.602 -4.705 1.758
H -1.504 -5.542 3.025
H -0.382 -4.243 3.443
H -1.765 -2.633 0.038
H 0.770 0.718 -0.781
H -1.066 -0.364 -3.848
H -0.180 0.322 -6.075
H 3.920 2.423 -3.379
H 3.416 1.781 -0.132

### CCOc1ccc(CCCc2cccnn2)cn1, C14H17N3O

Rotational constants (GHz): 0.775, 0.214, 0.179

35
C14H17N3O
C 4.879 -0.601 2.767
C 3.664 -0.786 1.895
O 2.539 -0.319 2.647
C 1.334 -0.417 2.051
C 0.233 0.046 2.788
C -1.010 -0.032 2.203
C -1.148 -0.566 0.912
C -2.479 -0.632 0.216
C -3.070 0.749 -0.083
C -2.142 1.640 -0.910
C -1.741 1.012 -2.216
C -0.401 0.851 -2.577
C -0.133 0.254 -3.788
C -1.227 -0.141 -4.554
N -2.490 0.032 -4.173
N -2.744 0.610 -3.000
C 0.011 -0.999 0.297
N 1.241 -0.928 0.840
H 5.003 0.446 3.036
H 5.769 -0.929 2.232
H 4.790 -1.185 3.681
H 3.508 -1.830 1.626
H 3.737 -0.215 0.970
H 0.384 0.444 3.780
H -1.883 0.317 2.742
H -2.364 -1.186 -0.718
H -3.190 -1.193 0.825
H -4.009 0.622 -0.620
H -3.295 1.261 0.854
H -2.650 2.583 -1.119
H -1.241 1.875 -0.341
H 0.387 1.178 -1.913
H 0.876 0.091 -4.137
H -1.103 -0.619 -5.515
H -0.035 -1.431 -0.696

### CCOc1ccc(CCc2c(CO)cccc2NO)nn1, C15H19N3O3

Rotational constants (GHz): 0.656, 0.145, 0.126

40
C15H19N3O3
C -5.405 -1.769 -0.578
C -5.576 -0.270 -0.655
O -4.763 0.303 -1.695
C -3.463 0.496 -1.429
C -2.679 1.029 -2.468
C -1.357 1.237 -2.195
C -0.881 0.910 -0.912
C 0.552 1.078 -0.499
C 1.245 -0.284 -0.285
C 2.344 -0.202 0.741
C 3.691 -0.368 0.387
C 4.091 -0.619 -1.043
O 3.787 0.482 -1.898
C 4.698 -0.249 1.345
C 4.384 0.031 2.667
C 3.056 0.187 3.032
C 2.038 0.078 2.085
N 0.715 0.385 2.490
O -0.209 -0.672 2.234
N -1.685 0.406 0.012
N -2.984 0.192 -0.240
H -5.629 -2.228 -1.539
H -6.090 -2.175 0.166
H -4.391 -2.026 -0.284
H -5.331 0.206 0.292
H -6.589 -0.003 -0.944
H -3.132 1.252 -3.422
H -0.682 1.642 -2.936
H 1.098 1.652 -1.247
H 0.563 1.635 0.437
H 1.634 -0.631 -1.238
H 0.506 -1.005 0.054
H 5.158 -0.849 -1.083
H 3.557 -1.469 -1.464
H 4.183 1.263 -1.505
H 5.730 -0.382 1.047
H 5.164 0.115 3.411
H 2.795 0.392 4.063
H 0.695 0.503 3.495
H -0.838 -0.272 1.601